Computed positions (Å), a relaxed molecule. Atoms in the order of the SMILES, hydrogens last

# CC(=O)CCN(C)/C=C/Cl

atom x y z
C1 -1.059 -1.861 -2.008
C2 -0.918 -0.394 -1.707
O3 -0.459 0.387 -2.511
C4 -1.410 0.064 -0.347
C5 -0.754 1.348 0.157
N6 0.560 1.155 0.750
C7 1.643 0.834 -0.152
C8 0.568 0.525 1.978
C9 1.534 -0.278 2.446
Cl10 1.463 -0.885 4.065
H11 -0.379 -2.422 -1.364
H12 -0.823 -2.057 -3.049
H13 -2.068 -2.201 -1.777
H14 -1.289 -0.741 0.382
H15 -2.487 0.220 -0.458
H16 -0.656 2.051 -0.669
H17 -1.390 1.804 0.917
H18 1.533 1.419 -1.061
H19 2.590 1.083 0.323
H20 1.668 -0.229 -0.425
H21 -0.285 0.746 2.607
H22 2.417 -0.570 1.902

Double bonds: C2=O3, C8=C9

Angles: C1–C2–O3 122°, C1–C2–C4 116°, O3–C2–C4 122°, C2–C4–C5 114°, C4–C5–N6 114°, C5–N6–C7 117°, C5–N6–C8 115°, C7–N6–C8 117°, N6–C8–C9 126°, C8–C9–Cl10 120°

C8=C9 E: N6 and Cl10 on opposite sides